# Vibrations, calculated (isolated molecules, harmonic)

## CSC/N=C\Cl, C3H6ClNS

Vibrational wavenumbers, cm⁻¹: 26, 77, 158, 181, 273, 318, 508, 554, 719, 755, 774, 882, 913, 980, 985, 1037, 1253, 1299, 1331, 1358, 1474, 1487, 1494, 1692, 3049, 3058, 3121, 3140, 3155, 3202
Zero-point energy: 2.433 eV
Entropy at 298.15 K (vibrations below 60 cm^-1 counted as 60): 366.2 J/(mol K)
Rotational constants (GHz): 5.329, 1.158, 1.049

## C/C=C/OC, C4H8O

Vibrational wavenumbers, cm⁻¹: 157, 200, 245, 273, 341, 376, 626, 797, 928, 963, 1006, 1066, 1129, 1184, 1215, 1256, 1320, 1369, 1425, 1476, 1490, 1502, 1510, 1518, 1716, 3019, 3032, 3084, 3091, 3115, 3158, 3191, 3194
Zero-point energy: 3.098 eV
Entropy at 298.15 K (vibrations below 60 cm^-1 counted as 60): 317.8 J/(mol K)
Rotational constants (GHz): 16.026, 2.682, 2.365

## CC(=O)[C@@H]1CCCCCC[C@@H]1[N+](=O)[O-], C10H17NO3

Vibrational wavenumbers, cm⁻¹: 40, 54, 101, 117, 125, 158, 214, 231, 238, 252, 317, 331, 355, 358, 431, 448, 500, 525, 528, 560, 582, 633, 727, 773, 783, 828, 838, 842, 865, 889, 952, 977, 992, 999, 1016, 1046, 1073, 1112, 1132, 1139, 1150, 1184, 1212, 1235, 1245, 1258, 1303, 1309, 1318, 1322, 1359, 1364, 1377, 1392, 1394, 1400, 1403, 1406, 1410, 1417, 1474, 1482, 1486, 1489, 1495, 1503, 1508, 1532, 1599, 1760, 3018, 3018, 3023, 3033, 3047, 3056, 3057, 3060, 3063, 3074, 3086, 3092, 3104, 3118, 3122, 3133, 3167
Zero-point energy: 7.323 eV
Entropy at 298.15 K (vibrations below 60 cm^-1 counted as 60): 479.5 J/(mol K)
Rotational constants (GHz): 0.906, 0.626, 0.454